Conformers (computed, gas phase, atoms numbered as in the SMILES, hydrogens last, from a machine-learned potential, ±0.1 kcal/mol)

**C=C[C@@H](O/C=C\N(C)C)c1ccc([N+](=O)[O-])cc1**

{"conformer": "1", "shape": "C1-C2-C3-O4 124°; C2-C3-O4-C5 -168°; C3-O4-C5-C6 146°; C5-C6-N7-C8 -21°; C2-C3-C10-C11 90°", "delta_e_kcal_per_mol": 0.00}
{"conformer": "2", "shape": "C1-C2-C3-O4 0°; C2-C3-O4-C5 -174°; C3-O4-C5-C6 55°; C5-C6-N7-C8 -176°; C2-C3-C10-C11 126°", "delta_e_kcal_per_mol": 0.07}
{"conformer": "3", "shape": "C1-C2-C3-O4 -1°; C2-C3-O4-C5 -170°; C3-O4-C5-C6 132°; C5-C6-N7-C8 10°; C2-C3-C10-C11 -75°", "delta_e_kcal_per_mol": 0.11}
{"conformer": "4", "shape": "C1-C2-C3-O4 126°; C2-C3-O4-C5 -169°; C3-O4-C5-C6 4°; C5-C6-N7-C8 115°; C2-C3-C10-C11 83°", "delta_e_kcal_per_mol": 0.22}
{"conformer": "5", "shape": "C1-C2-C3-O4 1°; C2-C3-O4-C5 -175°; C3-O4-C5-C6 19°; C5-C6-N7-C8 97°; C2-C3-C10-C11 99°", "delta_e_kcal_per_mol": 0.61}

**CC(C)(CC=O)[N+](=O)[O-]**

{"conformer": "1", "shape": "C1-C2-C4-C5 64°; C2-C4-C5-O6 -1°; C1-C2-N7-O8 27°", "delta_e_kcal_per_mol": 0.00}
{"conformer": "2", "shape": "C1-C2-C4-C5 -64°; C2-C4-C5-O6 -1°; C1-C2-N7-O8 59°", "delta_e_kcal_per_mol": 0.23}
{"conformer": "3", "shape": "C1-C2-C4-C5 -64°; C2-C4-C5-O6 0°; C1-C2-N7-O8 151°", "delta_e_kcal_per_mol": 0.62}
{"conformer": "4", "shape": "C1-C2-C4-C5 59°; C2-C4-C5-O6 105°; C1-C2-N7-O8 -118°", "delta_e_kcal_per_mol": 1.89}
{"conformer": "5", "shape": "C1-C2-C4-C5 56°; C2-C4-C5-O6 143°; C1-C2-N7-O8 -71°", "delta_e_kcal_per_mol": 1.93}

**NN[C@@H]1CCCC[C@@H]1C(=O)Nc1cnsn1**

{"conformer": "1", "shape": "H17-N1-N2-C3 83°; N1-N2-C3-C4 -166°; C7-C8-C9-O10 24°; C8-C9-N11-C12 -178°; C9-N11-C12-C13 1°; N2 on C3 equatorial; C9 on C8 axial", "delta_e_kcal_per_mol": 0.00}
{"conformer": "2", "shape": "H17-N1-N2-C3 -88°; N1-N2-C3-C4 -164°; C7-C8-C9-O10 26°; C8-C9-N11-C12 -179°; C9-N11-C12-C13 2°; N2 on C3 equatorial; C9 on C8 axial", "delta_e_kcal_per_mol": 0.05}
{"conformer": "3", "shape": "H17-N1-N2-C3 -29°; N1-N2-C3-C4 -67°; C7-C8-C9-O10 -55°; C8-C9-N11-C12 178°; C9-N11-C12-C13 1°; N2 on C3 equatorial; C9 on C8 axial", "delta_e_kcal_per_mol": 5.49}
{"conformer": "4", "shape": "H17-N1-N2-C3 113°; N1-N2-C3-C4 61°; C7-C8-C9-O10 49°; C8-C9-N11-C12 -179°; C9-N11-C12-C13 -7°; N2 on C3 equatorial; C9 on C8 axial", "delta_e_kcal_per_mol": 6.84}
{"conformer": "5", "shape": "H17-N1-N2-C3 152°; N1-N2-C3-C4 -73°; C7-C8-C9-O10 132°; C8-C9-N11-C12 -175°; C9-N11-C12-C13 -3°; N2 on C3 equatorial; C9 on C8 axial", "delta_e_kcal_per_mol": 7.14}

**O=S(=O)(Cc1ccccc1)NCO**

{"conformer": "1", "shape": "O1-S2-C4-C5 -170°; S2-C4-C5-C6 -80°; O1-S2-N11-C12 -145°; S2-N11-C12-O13 72°; N11-C12-O13-H24 -68°; hydrogen bond O13-H···O3 2.23 Å", "delta_e_kcal_per_mol": 0.00}
{"conformer": "2", "shape": "O1-S2-C4-C5 -175°; S2-C4-C5-C6 104°; O1-S2-N11-C12 11°; S2-N11-C12-O13 -71°; N11-C12-O13-H24 66°; hydrogen bond O13-H···O1 2.21 Å", "delta_e_kcal_per_mol": 1.23}
{"conformer": "3", "shape": "O1-S2-C4-C5 -61°; S2-C4-C5-C6 68°; O1-S2-N11-C12 22°; S2-N11-C12-O13 113°; N11-C12-O13-H24 -68°", "delta_e_kcal_per_mol": 1.71}
{"conformer": "4", "shape": "O1-S2-C4-C5 64°; S2-C4-C5-C6 90°; O1-S2-N11-C12 14°; S2-N11-C12-O13 -71°; N11-C12-O13-H24 66°; hydrogen bond O13-H···O1 2.18 Å", "delta_e_kcal_per_mol": 1.76}
{"conformer": "5", "shape": "O1-S2-C4-C5 64°; S2-C4-C5-C6 87°; O1-S2-N11-C12 5°; S2-N11-C12-O13 65°; N11-C12-O13-H24 -81°; hydrogen bond O13-H···O1 2.28 Å", "delta_e_kcal_per_mol": 4.60}

**Nc1ccc(-c2cc(-c3ccco3)no2)cc1**

{"conformer": "1", "shape": "H18-N1-C2-C3 -157°; C4-C5-C6-C7 -174°; C7-C8-C9-C10 177°", "delta_e_kcal_per_mol": 0.00}
{"conformer": "2", "shape": "H18-N1-C2-C3 -26°; C4-C5-C6-C7 -3°; C7-C8-C9-C10 0°", "delta_e_kcal_per_mol": 1.38}

**CS[C@@H](Cl)CCc1ccc(C#N)cc1**

{"conformer": "1", "shape": "C1-S2-C3-Cl4 64°; S2-C3-C5-C6 176°; C3-C5-C6-C7 -57°; C5-C6-C7-C8 106°", "delta_e_kcal_per_mol": 0.00}
{"conformer": "2", "shape": "C1-S2-C3-Cl4 66°; S2-C3-C5-C6 63°; C3-C5-C6-C7 57°; C5-C6-C7-C8 71°", "delta_e_kcal_per_mol": 0.32}
{"conformer": "3", "shape": "C1-S2-C3-Cl4 -69°; S2-C3-C5-C6 57°; C3-C5-C6-C7 60°; C5-C6-C7-C8 73°", "delta_e_kcal_per_mol": 0.88}
{"conformer": "4", "shape": "C1-S2-C3-Cl4 -67°; S2-C3-C5-C6 172°; C3-C5-C6-C7 -58°; C5-C6-C7-C8 -73°", "delta_e_kcal_per_mol": 0.88}
{"conformer": "5", "shape": "C1-S2-C3-Cl4 64°; S2-C3-C5-C6 175°; C3-C5-C6-C7 -178°; C5-C6-C7-C8 95°", "delta_e_kcal_per_mol": 1.10}